## Conformers of Cc1cc(B(O)O)c(/C=N/[C@@H]2C[C@@H](C(C)C)NCN2)cc1C=O (computed, gas phase, atoms numbered as in the SMILES, hydrogens last, ±0.1 kcal/mol)

conformer,shape,energy above the lowest (kcal/mol)
1,C3-C4-B5-O6 87°; C4-B5-O6-H28 -173°; C4-B5-O7-H29 -13°; C4-C8-C9-N10 -6°; C9-N10-C11-C12 -163°; N10 on C11 axial; C14 on C13 equatorial,0.00
2,C3-C4-B5-O6 84°; C4-B5-O6-H28 9°; C4-B5-O7-H29 -13°; C4-C8-C9-N10 -2°; C9-N10-C11-C12 -121°; N10 on C11 axial; C14 on C13 equatorial,0.01
3,C3-C4-B5-O6 -138°; C4-B5-O6-H28 179°; C4-B5-O7-H29 6°; C4-C8-C9-N10 177°; C9-N10-C11-C12 140°; N10 on C11 axial; C14 on C13 equatorial,1.82
4,C3-C4-B5-O6 -160°; C4-B5-O6-H28 178°; C4-B5-O7-H29 -177°; C4-C8-C9-N10 -163°; C9-N10-C11-C12 -111°; N10 on C11 axial; C14 on C13 equatorial,6.88
5,C3-C4-B5-O6 -163°; C4-B5-O6-H28 179°; C4-B5-O7-H29 -177°; C4-C8-C9-N10 -164°; C9-N10-C11-C12 -115°,8.67